Conformers, calculated (gas phase, atoms numbered as in the SMILES, hydrogens last, machine-learned potential, ±0.4 kJ/mol)

O=C(/C=C(/O)CCO)CS:

conformer	shape	ΔE (kJ/mol)
1	O1-C2-C3-C4 0°; C3-C4-O5-H12 -171°; C3-C4-C6-C7 129°; C4-C6-C7-O8 67°; C6-C7-O8-H17 -171°; hydrogen bond O5-H···O8 1.84 Å	0.0
2	O1-C2-C3-C4 -2°; C3-C4-O5-H12 175°; C3-C4-C6-C7 -140°; C4-C6-C7-O8 -64°; C6-C7-O8-H17 -75°; hydrogen bond O5-H···O8 1.82 Å	2.1
3	O1-C2-C3-C4 -5°; C3-C4-O5-H12 -171°; C3-C4-C6-C7 129°; C4-C6-C7-O8 67°; C6-C7-O8-H17 -171°; hydrogen bond O5-H···O8 1.84 Å	3.5
4	O1-C2-C3-C4 -20°; C3-C4-O5-H12 -5°; C3-C4-C6-C7 98°; C4-C6-C7-O8 -57°; C6-C7-O8-H17 -35°; hydrogen bond O8-H···O1 1.96 Å	6.9

O=C(/C=C(/O)CCO)Cc1ccccc1:

conformer	shape	ΔE (kJ/mol)
1	O1-C2-C3-C4 16°; C3-C4-O5-H17 5°; C3-C4-C6-C7 -96°; C4-C6-C7-O8 59°; C6-C7-O8-H22 33°; hydrogen bond O8-H···O1 1.95 Å	0.0
2	O1-C2-C3-C4 -6°; C3-C4-O5-H17 171°; C3-C4-C6-C7 -134°; C4-C6-C7-O8 -64°; C6-C7-O8-H22 -77°; hydrogen bond O5-H···O8 1.83 Å	1.1
3	O1-C2-C3-C4 -1°; C3-C4-O5-H17 -172°; C3-C4-C6-C7 130°; C4-C6-C7-O8 67°; C6-C7-O8-H22 -171°; hydrogen bond O5-H···O8 1.83 Å	3.1
4	O1-C2-C3-C4 -19°; C3-C4-O5-H17 177°; C3-C4-C6-C7 97°; C4-C6-C7-O8 -59°; C6-C7-O8-H22 -30°; hydrogen bond O8-H···O1 1.92 Å	6.4

O=C(/C=C(/O)CCl)CBr:

conformer	shape	ΔE (kJ/mol)
1	O1-C2-C3-C4 2°; C3-C4-O5-H11 -178°; C3-C4-C6-Cl7 176°; O1-C2-C8-Br9 -117°	0.0
2	O1-C2-C3-C4 -1°; C3-C4-O5-H11 179°; C3-C4-C6-Cl7 -179°; O1-C2-C8-Br9 0°	5.6

15
O=C(/C=C(/O)CCl)CBr conformer 1, 0.0 kJ/mol
O 0.9931 0.1442 1.4629
C 1.0476 -0.4261 0.3824
C -0.0139 -0.4077 -0.6078
C -1.1567 0.2903 -0.4378
O -2.0895 0.2354 -1.3920
C -1.4283 1.1271 0.7907
Cl -2.9809 2.0066 0.6732
C 2.2809 -1.2367 0.0423
Br 3.1722 -0.4824 -1.5104
H 0.1102 -0.9638 -1.5255
H -2.8282 0.8071 -1.1382
H -0.6446 1.8615 0.9368
H -1.4732 0.5045 1.6775
H 2.0298 -2.2601 -0.2210
H 2.9814 -1.1998 0.8670

15
O=C(/C=C(/O)CCl)CBr conformer 2, 5.6 kJ/mol
O 1.2689 0.8509 -0.8003
C 1.0318 0.4389 0.3202
C -0.1788 -0.2850 0.6858
C -1.1629 -0.5539 -0.1978
O -2.2375 -1.2264 0.2231
C -1.0981 -0.1285 -1.6467
Cl -2.5693 -0.5984 -2.5481
C 1.9872 0.6370 1.4859
Br 3.5797 1.5945 1.0078
H -0.3079 -0.6267 1.7033
H -2.8494 -1.3295 -0.5199
H -0.2500 -0.5856 -2.1440
H -0.9930 0.9472 -1.7280
H 2.2886 -0.3296 1.8828
H 1.4907 1.1951 2.2760

O=C(/C=C(\O)CCl)CC1CC1:

conformer	shape	ΔE (kJ/mol)
1	O1-C2-C3-C4 -1°; C3-C4-O5-H13 0°; C3-C4-C6-Cl7 -3°; O1-C2-C8-C9 -108°; C2-C8-C9-C10 78°; hydrogen bond O5-H···O1 1.63 Å	0.0
2	O1-C2-C3-C4 0°; C3-C4-O5-H13 0°; C3-C4-C6-Cl7 -3°; O1-C2-C8-C9 102°; C2-C8-C9-C10 -146°; hydrogen bond O5-H···O1 1.63 Å	0.0
3	O1-C2-C3-C4 0°; C3-C4-O5-H13 0°; C3-C4-C6-Cl7 0°; O1-C2-C8-C9 -10°; C2-C8-C9-C10 -88°; hydrogen bond O5-H···O1 1.64 Å	0.2
4	O1-C2-C3-C4 0°; C3-C4-O5-H13 0°; C3-C4-C6-Cl7 1°; O1-C2-C8-C9 99°; C2-C8-C9-C10 157°; hydrogen bond O5-H···O1 1.63 Å	0.4
5	O1-C2-C3-C4 0°; C3-C4-O5-H13 0°; C3-C4-C6-Cl7 3°; O1-C2-C8-C9 84°; C2-C8-C9-C10 29°; hydrogen bond O5-H···O1 1.62 Å	4.1

O=C(/C=C(/O)CCl)CCF:

conformer	shape	ΔE (kJ/mol)
1	O1-C2-C3-C4 0°; C3-C4-O5-H12 -180°; C3-C4-C6-Cl7 -180°; O1-C2-C8-C9 0°; C2-C8-C9-F10 -180°	0.0
2	O1-C2-C3-C4 -1°; C3-C4-O5-H12 179°; C3-C4-C6-Cl7 -176°; O1-C2-C8-C9 -33°; C2-C8-C9-F10 -71°	1.0
3	O1-C2-C3-C4 3°; C3-C4-O5-H12 -178°; C3-C4-C6-Cl7 177°; O1-C2-C8-C9 -37°; C2-C8-C9-F10 -70°	1.0

18
O=C(/C=C(/O)CCl)CCF conformer 1, 0.0 kJ/mol
O 0.7140 -0.1235 -1.0907
C -0.1431 0.3410 -0.3476
C -0.3913 -0.1544 0.9985
C 0.3010 -1.1744 1.5475
O 0.0001 -1.5592 2.7916
C 1.4034 -1.9027 0.8135
Cl 2.1232 -3.2054 1.8058
C -1.0162 1.4882 -0.8022
C -0.6780 1.9361 -2.2023
F -1.5148 2.9907 -2.5470
H -1.1641 0.3096 1.5948
H 0.5823 -2.2914 3.0395
H 1.0257 -2.3550 -0.0963
H 2.2008 -1.2206 0.5413
H -0.9017 2.3188 -0.1023
H -2.0625 1.1802 -0.7466
H -0.8282 1.1374 -2.9246
H 0.3495 2.2848 -2.2728

18
O=C(/C=C(/O)CCl)CCF conformer 2, 1.0 kJ/mol
O -0.8076 -0.8336 0.6837
C -0.1470 -0.4602 -0.2765
C 0.3566 0.8963 -0.4218
C 0.1131 1.8705 0.4809
O 0.6293 3.0850 0.2706
C -0.7097 1.6422 1.7270
Cl -0.9386 3.1492 2.6646
C 0.1494 -1.4213 -1.4163
C 0.2965 -2.8417 -0.9373
F 1.4859 -2.9564 -0.2276
H 0.9608 1.1474 -1.2815
H 0.3523 3.6689 0.9910
H -1.6914 1.2592 1.4752
H -0.2274 0.9225 2.3794
H 1.0412 -1.1150 -1.9616
H -0.6931 -1.3627 -2.1112
H -0.5156 -3.1118 -0.2666
H 0.3454 -3.5384 -1.7720

18
O=C(/C=C(/O)CCl)CCF conformer 3, 1.0 kJ/mol
O -1.2140 -0.0014 -0.6222
C -0.3758 0.4237 0.1624
C 0.7149 -0.3848 0.6819
C 0.9242 -1.6638 0.3018
O 1.9575 -2.3291 0.8262
C 0.0380 -2.3749 -0.6936
Cl 0.6194 -4.0299 -1.0473
C -0.4675 1.8562 0.6632
C -0.9564 2.7931 -0.4109
F 0.0360 2.9318 -1.3743
H 1.4065 0.0492 1.3892
H 1.9862 -3.2148 0.4367
H 0.0006 -1.8320 -1.6308
H -0.9746 -2.4590 -0.3154
H -1.1819 1.8627 1.4910
H 0.4899 2.1983 1.0533
H -1.1634 3.7835 -0.0097
H -1.8397 2.3913 -0.9015

O=C(/C=C(\O)CCl)CCF:

conformer	shape	ΔE (kJ/mol)
1	O1-C2-C3-C4 0°; C3-C4-O5-H12 0°; C3-C4-C6-Cl7 0°; O1-C2-C8-C9 1°; C2-C8-C9-F10 -180°; hydrogen bond O5-H···O1 1.65 Å	0.0
2	O1-C2-C3-C4 0°; C3-C4-O5-H12 0°; C3-C4-C6-Cl7 3°; O1-C2-C8-C9 -41°; C2-C8-C9-F10 -68°; hydrogen bond O5-H···O1 1.63 Å	0.4
3	O1-C2-C3-C4 0°; C3-C4-O5-H12 1°; C3-C4-C6-Cl7 -107°; O1-C2-C8-C9 -1°; C2-C8-C9-F10 180°; hydrogen bond O5-H···O1 1.68 Å	3.5
4	O1-C2-C3-C4 1°; C3-C4-O5-H12 -2°; C3-C4-C6-Cl7 111°; O1-C2-C8-C9 82°; C2-C8-C9-F10 66°; hydrogen bond O5-H···O1 1.66 Å	5.6

18
O=C(/C=C(\O)CCl)CCF conformer 1, 0.0 kJ/mol
O -0.5088 1.1244 1.0775
C -0.4940 0.0999 0.3815
C 0.6009 -0.2078 -0.5121
C 1.6539 0.6399 -0.6084
O 1.7499 1.7664 0.0861
C 2.8560 0.4655 -1.4838
Cl 2.8362 -1.0084 -2.4619
C -1.6401 -0.8737 0.4500
C -2.7165 -0.4277 1.4097
F -3.7268 -1.3803 1.4122
H 0.5814 -1.1085 -1.1019
H 0.9261 1.8145 0.6381
H 3.7457 0.4438 -0.8599
H 2.9271 1.3156 -2.1573
H -1.2511 -1.8497 0.7476
H -2.0544 -0.9995 -0.5522
H -3.1506 0.5234 1.1110
H -2.3350 -0.3378 2.4240

18
O=C(/C=C(\O)CCl)CCF conformer 2, 0.4 kJ/mol
O 0.9740 -1.1375 -0.8009
C 0.6035 -0.3771 0.1033
C -0.3380 0.6912 -0.1302
C -0.8441 0.8811 -1.3755
O -0.5185 0.1269 -2.4145
C -1.8333 1.9293 -1.7810
Cl -2.2826 3.0480 -0.4862
C 1.1793 -0.5495 1.4915
C 1.3047 -2.0040 1.8704
F 0.0335 -2.5438 2.0156
H -0.6474 1.3327 0.6768
H 0.1260 -0.5468 -2.0651
H -2.7389 1.4413 -2.1323
H -1.4144 2.5102 -2.5983
H 0.5812 -0.0159 2.2280
H 2.1765 -0.1018 1.4840
H 1.8173 -2.5652 1.0930
H 1.8213 -2.1191 2.8214

18
O=C(/C=C(\O)CCl)CCF conformer 3, 3.5 kJ/mol
O 0.1150 1.3633 0.8754
C 0.4153 0.4737 0.0697
C -0.4038 -0.7072 -0.1022
C -1.5401 -0.8679 0.6245
O -1.9652 0.0070 1.5206
C -2.4215 -2.0620 0.4858
Cl -3.9262 -1.6215 -0.3674
C 1.6602 0.5998 -0.7675
C 2.4015 1.8878 -0.5026
F 3.5346 1.9166 -1.3044
H -0.1192 -1.4596 -0.8205
H -1.3109 0.7491 1.5108
H -2.7078 -2.4322 1.4654
H -1.9352 -2.8406 -0.0902
H 1.3823 0.5335 -1.8214
H 2.3076 -0.2558 -0.5643
H 1.7938 2.7560 -0.7461
H 2.7197 1.9601 0.5346

18
O=C(/C=C(\O)CCl)CCF conformer 4, 5.6 kJ/mol
O 0.8916 -0.2353 -1.6757
C 0.1530 0.3510 -0.8732
C 0.3202 0.2200 0.5546
C 1.3204 -0.5521 1.0581
O 2.1880 -1.2024 0.3034
C 1.5423 -0.7231 2.5222
Cl 1.1344 -2.3860 3.0232
C -0.9755 1.2006 -1.4059
C -2.1776 0.3445 -1.7464
F -2.6981 -0.2052 -0.5831
H -0.3669 0.7102 1.2245
H 1.9208 -1.0215 -0.6345
H 2.5893 -0.5653 2.7635
H 0.9141 -0.0463 3.0896
H -0.6282 1.6818 -2.3196
H -1.2677 1.9630 -0.6851
H -2.9615 0.9410 -2.2087
H -1.8985 -0.4749 -2.4069